**Reaction enthalpies from bond strengths, calculated (isolated molecules, 298.15 K, bond dissociation enthalpies in kJ/mol, ±2 kJ/mol)**

CS(=O)C1=CCCS1(=O)=O + CCl (chloromethane) -> C (methane) + O=S(CCl)C1=CCCS1(=O)=O; broken H-C in CS(=O)C1=CCCS1(=O)=O 430, C-Cl in CCl (chloromethane) 350; formed H-C in C (methane) 438, C-Cl in O=S(CCl)C1=CCCS1(=O)=O 343; ΔH 780 - 781 = -1 kJ/mol

O=C(Br)CCCl + ClCl (chlorine) -> O=C(Br)CC(Cl)Cl + Cl (hydrogen chloride); broken C-H in O=C(Br)CCCl 410, Cl-Cl in ClCl (chlorine) 242; formed C-Cl in O=C(Br)CC(Cl)Cl 327, H-Cl in Cl (hydrogen chloride) 431; ΔH 652 - 758 = -106 kJ/mol

COC(=O)c1ccc(C)nn1 + ClCl (chlorine) -> COC(=O)c1nnc(C)cc1Cl + Cl (hydrogen chloride); broken C-H in COC(=O)c1ccc(C)nn1 474, Cl-Cl in ClCl (chlorine) 242; formed C-Cl in COC(=O)c1nnc(C)cc1Cl 386, H-Cl in Cl (hydrogen chloride) 431; ΔH 716 - 817 = -101 kJ/mol

COC1CCC(S)C1 + Cl (hydrogen chloride) -> SC1CCC(Cl)C1 + CO (methanol); broken C-O in COC1CCC(S)C1 352, Cl-H in Cl (hydrogen chloride) 431; formed C-Cl in SC1CCC(Cl)C1 346, O-H in CO (methanol) 438; ΔH 783 - 784 = -1 kJ/mol